Computed enthalpies of homolysis (isolated molecules, 298.15 K, some bonds left out, from a machine-learned potential, ±0.6 kcal/mol)

**C=C(COC=CC(F)F)c1ccc([N+](=O)[O-])cc1**

bond: radicals formed; enthalpy of homolysis (kcal/mol)
- C-O: [CH2]C(=C)c1ccc([N+](=O)[O-])cc1 + [O]C=CC(F)F; 53.1
- C-H: C=C([CH]OC=CC(F)F)c1ccc([N+](=O)[O-])cc1 + hydrogen atom ([H]); 84.2
- C-C: C=[C]c1ccc([N+](=O)[O-])cc1 + [CH2]OC=CC(F)F; 89.8
- C-H: C=C(COC=C[C](F)F)c1ccc([N+](=O)[O-])cc1 + hydrogen atom ([H]); 94.6
- C-O: C=C(C[O])c1ccc([N+](=O)[O-])cc1 + [CH]=CC(F)F; 102.4
- C-F: C=C(COC=C[CH]F)c1ccc([N+](=O)[O-])cc1 + fluorine atom ([F]); 106.3
- C-C: [CH]=COCC(=C)c1ccc([N+](=O)[O-])cc1 + F[CH]F; 106.4
- C-H: C=C(CO[C]=CC(F)F)c1ccc([N+](=O)[O-])cc1 + hydrogen atom ([H]); 109.1
- C-H: C=C(COC=CC(F)F)c1[c]cc([N+](=O)[O-])cc1 + hydrogen atom ([H]); 112.3
- C-H: [CH]=C(COC=CC(F)F)c1ccc([N+](=O)[O-])cc1 + hydrogen atom ([H]); 112.3
- C-H: C=C(COC=[C]C(F)F)c1ccc([N+](=O)[O-])cc1 + hydrogen atom ([H]); 113.9
- C-C: C=[C]COC=CC(F)F + O=[N+]([O-])c1cc[c]cc1; 114.5
- C-H: C=C(COC=CC(F)F)c1c[c]c([N+](=O)[O-])cc1 + hydrogen atom ([H]); 115.5

**CC(C)(C)c1c[nH]c(Cl)n1**

- C-C: methyl radical ([CH3]) + C[C](C)c1c[nH]c(Cl)n1; 77.3
- N-H: CC(C)(C)C1=C[N]C(Cl)=N1 + hydrogen atom ([H]); 90.5
- C-Cl: CC(C)(C)c1c[nH][c]n1 + chlorine atom ([Cl]); 98.9
- C-H: [CH2]C(C)(C)c1c[nH]c(Cl)n1 + hydrogen atom ([H]); 102.7
- C-C: tert-butyl radical (C[C](C)C) + Clc1n[c]c[nH]1; 107.7
- C-H: CC(C)(C)c1[c][nH]c(Cl)n1 + hydrogen atom ([H]); 120.2

**O=[N+]([O-])c1ccc2nc([N+](=O)[O-])[nH]c2c1**

- C-N: O=[N+]([O-])c1ccc2n[c][nH]c2c1 + O=[N+][O-]; 70.3
- C-N: O=[N+][O-] + O=[N+]([O-])c1nc2cc[c]cc2[nH]1; 72.7
- N-H: O=[N+]([O-])C1=Nc2ccc([N+](=O)[O-])cc2[N]1 + hydrogen atom ([H]); 106.2
- C-H: O=[N+]([O-])c1c[c]c2nc([N+](=O)[O-])[nH]c2c1 + hydrogen atom ([H]); 116.1
- C-H: O=[N+]([O-])c1[c]cc2nc([N+](=O)[O-])[nH]c2c1 + hydrogen atom ([H]); 116.1
- C-H: O=[N+]([O-])c1[c]c2[nH]c([N+](=O)[O-])nc2cc1 + hydrogen atom ([H]); 117.0

**C=C(C=CS)c1cccs1**

- S-H: C=C(C=C[S])c1cccs1 + hydrogen atom ([H]); 77.4
- C-S: [CH]=CC(=C)c1cccs1 + sulfanyl radical ([SH]); 87.7
- C-H: C=C([C]=CS)c1cccs1 + hydrogen atom ([H]); 102.2
- C-H: C=C(C=[C]S)c1cccs1 + hydrogen atom ([H]); 104.3
- C-C: C=[C]c1cccs1 + [CH]=CS; 105.5
- C-C: C=[C]C=CS + [c]1cccs1; 106.8
- C-H: [CH]=C(C=CS)c1cccs1 + hydrogen atom ([H]); 112.7
- C-H: C=C(C=CS)c1c[c]cs1 + hydrogen atom ([H]); 115.5
- C-H: C=C(C=CS)c1[c]ccs1 + hydrogen atom ([H]); 115.8
- C-H: C=C(C=CS)c1cc[c]s1 + hydrogen atom ([H]); 117.4